Bond dissociation enthalpy by substituent, calculated (isolated molecules, 298.15 K, from a machine-learned potential, ±2 kJ/mol):

substituent: molecule, product, bond dissociation enthalpy (kJ/mol)
tert-butyl: CC(C)(C)CS(=O)(=O)NCCO, CC(C)(C)CS([NH])(=O)=O + [CH2]CO, 377
ethyl: CCCS(=O)(=O)NCCO, CCCS([NH])(=O)=O + [CH2]CO, 377
H: CS(=O)(=O)NCCO, CS([NH])(=O)=O + [CH2]CO, 377
cyclopropyl: O=S(=O)(CC1CC1)NCCO, [NH]S(=O)(=O)CC1CC1 + [CH2]CO, 379
acetamido: CC(=O)NCS(=O)(=O)NCCO, CC(=O)NCS([NH])(=O)=O + [CH2]CO, 383
phenyl: O=S(=O)(Cc1ccccc1)NCCO, [NH]S(=O)(=O)Cc1ccccc1 + [CH2]CO, 385
trifluoromethyl: O=S(=O)(CC(F)(F)F)NCCO, [NH]S(=O)(=O)CC(F)(F)F + [CH2]CO, 386
acetoxy: CC(=O)OCS(=O)(=O)NCCO, CC(=O)OCS([NH])(=O)=O + [CH2]CO, 387
chloro: O=S(=O)(CCl)NCCO, [NH]S(=O)(=O)CCl + [CH2]CO, 388
methylthio: CSCS(=O)(=O)NCCO, CSCS([NH])(=O)=O + [CH2]CO, 391
methylsulfonyl: CS(=O)(=O)CS(=O)(=O)NCCO, CS(=O)(=O)CS([NH])(=O)=O + [CH2]CO, 394
nitro: O=[N+]([O-])CS(=O)(=O)NCCO, [NH]S(=O)(=O)C[N+](=O)[O-] + [CH2]CO, 404

isopropenyl: C=C(C)c1ccc(S)cc1, C=C(C)c1[c]cc(S)cc1 + [H], 468
acetyl: CC(=O)c1ccc(S)cc1, CC(=O)c1[c]cc(S)cc1 + [H], 468
phenyl: Sc1ccc(-c2ccccc2)cc1, Sc1c[c]c(-c2ccccc2)cc1 + [H], 471
aminomethyl: NCc1ccc(S)cc1, NCc1[c]cc(S)cc1 + [H], 472
carboxymethyl: O=C(O)Cc1ccc(S)cc1, O=C(O)Cc1[c]cc(S)cc1 + [H], 473
hydroxy: Oc1ccc(S)cc1, Oc1[c]cc(S)cc1 + [H], 474
hydroxymethyl: OCc1ccc(S)cc1, OCc1[c]cc(S)cc1 + [H], 474
azidocarbonyl: [N-]=[N+]=NC(=O)c1ccc(S)cc1, [N-]=[N+]=NC(=O)c1[c]cc(S)cc1 + [H], 475
carboxy: O=C(O)c1ccc(S)cc1, O=C(O)c1[c]cc(S)cc1 + [H], 477
peroxycarboxy: O=C(OO)c1ccc(S)cc1, O=C(OO)c1[c]cc(S)cc1 + [H], 477
nitrosooxy: O=NOc1ccc(S)cc1, O=NOc1[c]cc(S)cc1 + [H], 477
cyano: N#Cc1ccc(S)cc1, N#Cc1[c]cc(S)cc1 + [H], 479

H: N#CCNC(=O)c1ccccc1, N#CCNC(=O)c1[c]cccc1 + [H], 463
dimethylamino: CN(C)C(C#N)NC(=O)c1ccccc1, CN(C)C(C#N)NC(=O)c1[c]cccc1 + [H], 463
ethynyl: C#CC(C#N)NC(=O)c1ccccc1, C#CC(C#N)NC(=O)c1[c]cccc1 + [H], 464
trifluoromethyl: N#CC(NC(=O)c1ccccc1)C(F)(F)F, N#CC(NC(=O)c1[c]cccc1)C(F)(F)F + [H], 464
fluoro: N#CC(F)NC(=O)c1ccccc1, N#CC(F)NC(=O)c1[c]cccc1 + [H], 464
phenyl: N#CC(NC(=O)c1ccccc1)c1ccccc1, N#CC(NC(=O)c1[c]cccc1)c1ccccc1 + [H], 464
amino: N#CC(N)NC(=O)c1ccccc1, N#CC(N)NC(=O)c1[c]cccc1 + [H], 465
acetoxy: CC(=O)OC(C#N)NC(=O)c1ccccc1, CC(=O)OC(C#N)NC(=O)c1[c]cccc1 + [H], 465
formyl: N#CC(C=O)NC(=O)c1ccccc1, N#CC(C=O)NC(=O)c1[c]cccc1 + [H], 466
nitro: N#CC(NC(=O)c1ccccc1)[N+](=O)[O-], N#CC(NC(=O)c1[c]cccc1)[N+](=O)[O-] + [H], 466
carboxy: N#CC(NC(=O)c1ccccc1)C(=O)O, N#CC(NC(=O)c1[c]cccc1)C(=O)O + [H], 466
carbamoyl: N#CC(NC(=O)c1ccccc1)C(N)=O, N#CC(NC(=O)c1[c]cccc1)C(N)=O + [H], 467